Vibrations of Fc1ccn(/C=N\c2nc(/C=C/N3CCCCCCC3)n[nH]2)n1, C15H20FN7, calculated (isolated molecules, harmonic):

Frequencies (harmonic, cm-1): 7, 22, 33, 39, 47, 80, 108, 126, 146, 158, 191, 198, 229, 246, 272, 276, 303, 316, 346, 353, 378, 394, 419, 465, 476, 498, 512, 526, 570, 576, 613, 621, 661, 693, 723, 730, 735, 760, 778, 782, 790, 803, 824, 835, 845, 876, 896, 933, 958, 968, 969, 975, 984, 1016, 1026, 1028, 1040, 1058, 1078, 1087, 1096, 1138, 1143, 1160, 1180, 1188, 1219, 1231, 1247, 1263, 1277, 1288, 1293, 1310, 1320, 1324, 1359, 1365, 1374, 1384, 1392, 1395, 1401, 1407, 1409, 1420, 1438, 1452, 1475, 1481, 1484, 1486, 1491, 1493, 1497, 1500, 1516, 1518, 1550, 1558, 1622, 1700, 1730, 3013, 3018, 3018, 3026, 3033, 3035, 3040, 3057, 3071, 3076, 3080, 3082, 3086, 3111, 3174, 3188, 3220, 3248, 3288, 3676
Zero-point energy: 936 kJ/mol
Entropy at 298.15 K (vibrations below 60 cm^-1 counted as 60): 612.9 J/(mol K)
Rotational constants (GHz): 0.357, 0.125, 0.098